Isomers, calculated (isolated molecules, 298.15 K, from a machine-learned potential, ±0.9 kJ/mol)

C5H6ClF3OS

isomer: enthalpy above the lowest of these (kJ/mol)
FC(F)(F)O[C@@H]1CCS[C@H]1Cl: 0.0
FC(F)(F)O[C@@H]1CCS[C@@H]1Cl: 5.9

C2H7OP

OCCP: 34.0
CO[P@@H]C: 0.0
C[P@@H]CO: 28.2

C9H18N2

C=C[C@@H]1CCC[C@H](N(C)C)N1: 0.0
C=C[C@@H]1CCC[C@@H](N(C)C)N1: 4.2

C13H20BNO5S2

COc1cccc(NS(=O)(=O)[C@@H]2CCSC[C@H](B(O)O)C2)c1: 1.5
COc1cccc(NS(=O)(=O)[C@@H]2CCSC[C@@H](B(O)O)C2)c1: 0.0